# Bonds broken and formed, calculated (gas phase, 298.15 K, bond dissociation enthalpies in kcal/mol, from a machine-learned potential, ±0.5 kcal/mol)

C=CCC(O)CN + hydrogen peroxide (OO) → NCC(O)CO + vinyl alcohol (C=CO); broken C-C in C=CCC(O)CN 101.2, O-O in hydrogen peroxide (OO) 50.1; formed C-O in NCC(O)CO 96.9, C-O in vinyl alcohol (C=CO) 109.7; ΔH 151.3 - 206.6 = -55.3 kcal/mol

O=CC=Cc1ccccc1 + hydrogen bromide (Br) → O=CC=CBr + benzene (c1ccccc1); broken C-C in O=CC=Cc1ccccc1 118.7, Br-H in hydrogen bromide (Br) 87.2; formed C-Br in O=CC=CBr 80.2, C-H in benzene (c1ccccc1) 112.6; ΔH 205.9 - 192.8 = 13.1 kcal/mol